Bond dissociation enthalpies (calculated, gas phase, 298.15 K, ±0.5 kcal/mol)

**CC#CC(O)(O)CC(=O)O**

bond	radicals formed	bond dissociation enthalpy (kcal/mol)
C-C	methyl radical, [CH3] + [C]#CC(O)(O)CC(=O)O	126.6
C-C	[C]#CC + O=C(O)C[C](O)O	116.6
C-O	CC#C[C](O)CC(=O)O + hydroxyl radical, [OH]	88.0
C-C	CC#C[C](O)O + [CH2]C(=O)O	78.0
C-C	[CH2]C(O)(O)C#CC + O=[C]O	96.0
C-O	CC#CC(O)(O)C[C]=O + hydroxyl radical, [OH]	110.7
C-H	[CH2]C#CC(O)(O)CC(=O)O + hydrogen atom, [H]	91.7
O-H	CC#CC([O])(O)CC(=O)O + hydrogen atom, [H]	111.2
C-H	CC#CC(O)(O)[CH]C(=O)O + hydrogen atom, [H]	99.0
O-H	CC#CC(O)(O)CC([O])=O + hydrogen atom, [H]	111.7

**CC#CC(O)(O)CSC**

bond	radicals formed	bond dissociation enthalpy (kcal/mol)
C-C	methyl radical, [CH3] + [C]#CC(O)(O)CSC	126.5
C-C	[C]#CC + CSC[C](O)O	117.9
C-O	CC#C[C](O)CSC + hydroxyl radical, [OH]	88.1
C-C	CC#C[C](O)O + [CH2]SC	74.9
C-S	[CH2]C(O)(O)C#CC + C[S]	77.0
C-S	CC#CC(O)(O)C[S] + methyl radical, [CH3]	74.4
C-H	[CH2]C#CC(O)(O)CSC + hydrogen atom, [H]	91.4
O-H	CC#CC([O])(O)CSC + hydrogen atom, [H]	109.2
C-H	CC#CC(O)(O)[CH]SC + hydrogen atom, [H]	96.7
C-H	[CH2]SCC(O)(O)C#CC + hydrogen atom, [H]	95.2

**CC#CC(O)(O)Cc1ccc(C(F)(F)F)cc1**

bond	radicals formed	bond dissociation enthalpy (kcal/mol)
C-C	methyl radical, [CH3] + [C]#CC(O)(O)Cc1ccc(C(F)(F)F)cc1	126.7
C-C	[C]#CC + O[C](O)Cc1ccc(C(F)(F)F)cc1	118.4
C-O	CC#C[C](O)Cc1ccc(C(F)(F)F)cc1 + hydroxyl radical, [OH]	87.4
C-C	CC#C[C](O)O + [CH2]c1ccc(C(F)(F)F)cc1	69.3
C-C	[CH2]C(O)(O)C#CC + FC(F)(F)c1cc[c]cc1	106.3
C-C	CC#CC(O)(O)Cc1cc[c]cc1 + F[C](F)F	110.7
C-F	CC#CC(O)(O)Cc1ccc([C](F)F)cc1 + fluorine atom, [F]	119.3
C-H	[CH2]C#CC(O)(O)Cc1ccc(C(F)(F)F)cc1 + hydrogen atom, [H]	91.5
O-H	CC#CC([O])(O)Cc1ccc(C(F)(F)F)cc1 + hydrogen atom, [H]	108.7
C-H	CC#CC(O)(O)[CH]c1ccc(C(F)(F)F)cc1 + hydrogen atom, [H]	91.1
C-H	CC#CC(O)(O)Cc1[c]cc(C(F)(F)F)cc1 + hydrogen atom, [H]	113.9
C-H	CC#CC(O)(O)Cc1c[c]c(C(F)(F)F)cc1 + hydrogen atom, [H]	114.0

**CC#CCC(O)(O)C(F)F**

bond	radicals formed	bond dissociation enthalpy (kcal/mol)
C-C	methyl radical, [CH3] + [C]#CCC(O)(O)C(F)F	126.1
C-C	[C]#CC + [CH2]C(O)(O)C(F)F	126.6
C-C	[CH2]C#CC + O[C](O)C(F)F	78.4
C-O	CC#CC[C](O)C(F)F + hydroxyl radical, [OH]	98.9
C-C	CC#CC[C](O)O + F[CH]F	91.1
C-F	CC#CCC(O)(O)[CH]F + fluorine atom, [F]	121.3
C-H	[CH2]C#CCC(O)(O)C(F)F + hydrogen atom, [H]	91.4
C-H	CC#C[CH]C(O)(O)C(F)F + hydrogen atom, [H]	90.9
O-H	CC#CCC([O])(O)C(F)F + hydrogen atom, [H]	109.7
C-H	CC#CCC(O)(O)[C](F)F + hydrogen atom, [H]	103.2